## Conformers, computed (gas phase, atoms numbered as in the SMILES, hydrogens last, machine-learned potential, ±0.4 kJ/mol)

### O=S(=O)(N[C@H]1CCCCN1)[C@@H]1CNCS[C@@H]1CCCc1nnc[nH]1

{"conformer": "1", "shape": "O1-S2-N4-C5 12°; S2-N4-C5-C6 169°; O1-S2-C11-C12 63°; S15-C16-C17-C18 64°; C16-C17-C18-C19 -177°", "relative_energy_kj_per_mol": 0.00}
{"conformer": "2", "shape": "O1-S2-N4-C5 14°; S2-N4-C5-C6 99°; O1-S2-C11-C12 -175°; S15-C16-C17-C18 -37°; C16-C17-C18-C19 -155°; N4 on C5 equatorial; S2 on C11 axial; C17 on C16 equatorial", "relative_energy_kj_per_mol": 5.05}
{"conformer": "3", "shape": "O1-S2-N4-C5 50°; S2-N4-C5-C6 106°; O1-S2-C11-C12 -171°; S15-C16-C17-C18 -38°; C16-C17-C18-C19 -159°; hydrogen bond N4-H···N13 2.26 Å; hydrogen bond N24-H···N10 1.96 Å", "relative_energy_kj_per_mol": 7.92}
{"conformer": "4", "shape": "O1-S2-N4-C5 -162°; S2-N4-C5-C6 -168°; O1-S2-C11-C12 48°; S15-C16-C17-C18 148°; C16-C17-C18-C19 78°; N4 on C5 equatorial; S2 on C11 axial; C17 on C16 equatorial; hydrogen bond N24-H···O3 1.84 Å", "relative_energy_kj_per_mol": 12.87}
{"conformer": "5", "shape": "O1-S2-N4-C5 144°; S2-N4-C5-C6 75°; O1-S2-C11-C12 40°; S15-C16-C17-C18 64°; C16-C17-C18-C19 59°", "relative_energy_kj_per_mol": 13.55}

### O=S(=O)(N[C@H]1CCCCN1)c1ccc2c(n1)OCCCCC2

{"conformer": "1", "shape": "O1-S2-N4-C5 -177°; S2-N4-C5-C6 156°; O1-S2-C11-C12 -110°; hydrogen bond N10-H···O3 2.28 Å", "relative_energy_kj_per_mol": 0.00}
{"conformer": "2", "shape": "O1-S2-N4-C5 176°; S2-N4-C5-C6 81°; O1-S2-C11-C12 116°; N4 on C5 equatorial", "relative_energy_kj_per_mol": 4.79}
{"conformer": "3", "shape": "O1-S2-N4-C5 5°; S2-N4-C5-C6 74°; O1-S2-C11-C12 131°; N4 on C5 equatorial", "relative_energy_kj_per_mol": 9.75}
{"conformer": "4", "shape": "O1-S2-N4-C5 -178°; S2-N4-C5-C6 156°; O1-S2-C11-C12 -108°", "relative_energy_kj_per_mol": 12.74}
{"conformer": "5", "shape": "O1-S2-N4-C5 19°; S2-N4-C5-C6 65°; O1-S2-C11-C12 17°; N4 on C5 equatorial", "relative_energy_kj_per_mol": 12.78}